## Bond dissociation enthalpy by substituent (calculated, isolated molecules, 298.15 K, machine-learned potential, ±0.02 eV)

{"substituent": "phenyl", "molecule": "CN(C)CC(N)Cc1ccccc1", "product": "CN(C)C[C](N)Cc1ccccc1 + [H]", "bond_dissociation_enthalpy_ev": 3.859}
{"substituent": "cyclopropyl", "molecule": "CN(C)CC(N)CC1CC1", "product": "CN(C)C[C](N)CC1CC1 + [H]", "bond_dissociation_enthalpy_ev": 3.887}
{"substituent": "methylthio", "molecule": "CSCC(N)CN(C)C", "product": "CSC[C](N)CN(C)C + [H]", "bond_dissociation_enthalpy_ev": 3.839}
{"substituent": "hydroxymethyl", "molecule": "CN(C)CC(N)CCO", "product": "CN(C)C[C](N)CCO + [H]", "bond_dissociation_enthalpy_ev": 3.881}
{"substituent": "hydroxy", "molecule": "CN(C)CC(N)CO", "product": "CN(C)C[C](N)CO + [H]", "bond_dissociation_enthalpy_ev": 3.969}
{"substituent": "H", "molecule": "CC(N)CN(C)C", "product": "C[C](N)CN(C)C + [H]", "bond_dissociation_enthalpy_ev": 3.892}
{"substituent": "ethynyl", "molecule": "C#CCC(N)CN(C)C", "product": "C#CC[C](N)CN(C)C + [H]", "bond_dissociation_enthalpy_ev": 3.913}
{"substituent": "isopropyl", "molecule": "CC(C)CC(N)CN(C)C", "product": "CC(C)C[C](N)CN(C)C + [H]", "bond_dissociation_enthalpy_ev": 3.875}